# Reaction enthalpies from bond strengths (computed, isolated molecules, 298.15 K, bond dissociation enthalpies in kJ/mol, from a machine-learned potential, ±1.8 kJ/mol)

C=CCPCCl + S -> C=CS + CPCCl: ΔH 16 kJ/mol
  broken: C-C in C=CCPCCl 411, S-H in S 380
  formed: C-S in C=CS 361, C-H in CPCCl 414

C=CPCS + O -> C=CO + PCS: ΔH 43 kJ/mol
  broken: C-P in C=CPCS 346, O-H in O 496
  formed: C-O in C=CO 459, P-H in PCS 340